**Bond dissociation enthalpies of C#Cc1cccc2ccc(C(=O)OC)cc12, calculated (gas phase, 298.15 K, ±0.03 eV)**

bond,radicals formed,bond dissociation enthalpy (eV)
C-C,[C]#C + COC(=O)c1ccc2ccc[c]c2c1,6.096
C-H,[C]#Cc1cccc2ccc(C(=O)OC)cc12 + [H],5.617
C-H,C#Cc1cccc2ccc(C(=O)OC)[c]c12 + [H],4.976
C-H,C#Cc1cccc2c[c]c(C(=O)OC)cc12 + [H],4.952
C-H,C#Cc1[c]ccc2ccc(C(=O)OC)cc12 + [H],4.949
C-H,C#Cc1cc[c]c2ccc(C(=O)OC)cc12 + [H],4.920
C-H,C#Cc1cccc2[c]cc(C(=O)OC)cc12 + [H],4.919
C-H,C#Cc1c[c]cc2ccc(C(=O)OC)cc12 + [H],4.903
C-C,C#Cc1cccc2cc[c]cc12 + CO[C]=O,4.682
C-O,C#Cc1cccc2ccc([C]=O)cc12 + C[O],4.355
C-H,C#Cc1cccc2ccc(C(=O)O[CH2])cc12 + [H],4.300
C-O,C#Cc1cccc2ccc(C([O])=O)cc12 + [CH3],3.803